Enthalpies of isomers of C9H17NO4, calculated (gas phase, 298.15 K, ±0.6 kcal/mol)

isomer: enthalpy above the lowest of these (kcal/mol)
CC(=O)NCC(=O)O[C@@H](C)CCCO: 0.0
COC(CNC(C)=O)(CC(C)=O)OC: 25.1